Conformers of ClCC[C@@H](Cl)c1ccncc1 (computed, gas phase, atoms numbered as in the SMILES, hydrogens last, ±0.1 kcal/mol)

conformer	shape	ΔE (kcal/mol)
1	Cl1-C2-C3-C4 -62°; C2-C3-C4-Cl5 180°; C3-C4-C6-C7 -70°	0.00
2	Cl1-C2-C3-C4 65°; C2-C3-C4-Cl5 63°; C3-C4-C6-C7 117°	0.17
3	Cl1-C2-C3-C4 177°; C2-C3-C4-Cl5 63°; C3-C4-C6-C7 -69°	1.34
4	Cl1-C2-C3-C4 -178°; C2-C3-C4-Cl5 177°; C3-C4-C6-C7 116°	1.63
5	Cl1-C2-C3-C4 180°; C2-C3-C4-Cl5 -66°; C3-C4-C6-C7 77°	1.69